**Calculated reaction energies (gas phase, 298.15 K, machine-learned potential, ±0.03 eV)**

reaction	heat of reaction (eV)
COc1noc([N+](=O)[O-])n1 + 3 hydrogen, [H][H] ⇌ COc1noc(N)n1 + 2 water, O	-5.734
COc1noc([N+](=O)[O-])n1 + chlorine, ClCl ⇌ O=[N+]([O-])c1nc(OCCl)no1 + hydrogen chloride, Cl	-1.151
COc1nocc1C(O)(C=O)c1ccc(B(O)O)cc1C(F)F + hydrogen cyanide, C#N ⇌ COc1nocc1C(O)(c1ccc(B(O)O)cc1C(F)F)C(O)C#N	-0.570
COc1nocc1C(O)(C=O)c1ccc(B(O)O)cc1C(F)F + chlorine, ClCl ⇌ COc1nocc1C(O)(C=O)c1c(Cl)cc(B(O)O)cc1C(F)F + hydrogen chloride, Cl	-1.042
COc1nonc1C + chlorine, ClCl ⇌ Cc1nonc1OCCl + hydrogen chloride, Cl	-1.197
COc1nonc1C + chlorine, ClCl ⇌ COc1nonc1CCl + hydrogen chloride, Cl	-1.034